Isomers, computed (isolated molecules, 298.15 K, from a machine-learned potential, ±0.2 kcal/mol)

**C9H13NO3**

{"isomer": "O=C(C[C@@H]1CO1)O/N=C/C1CCC1", "relative_enthalpy_kcal_per_mol": 0.0}
{"isomer": "O=C(C[C@@H]1CO1)O/N=C\\C1CCC1", "relative_enthalpy_kcal_per_mol": 0.2}

**C19H28NO3P**

{"isomer": "CP(C)O[C@@H](c1ccnc(C(C)(C)C)c1)[C@@H]1[C@@H]2O[C@@H]2[C@@H]2CCO[C@@H]21", "relative_enthalpy_kcal_per_mol": 0.0}
{"isomer": "CP(C)O[C@@H](c1ccnc(C(C)(C)C)c1)[C@@H]1[C@@H]2OCC[C@@H]2[C@H]2O[C@H]21", "relative_enthalpy_kcal_per_mol": 2.8}
{"isomer": "CP(C)O[C@@H](c1ccnc(C(C)(C)C)c1)[C@@H]1[C@H]2OCC[C@@H]2[C@@H]2O[C@@H]21", "relative_enthalpy_kcal_per_mol": 15.0}

**C9H11BO2S**

{"isomer": "OB(O)/C=C/[C@@H]1C[C@@H]1c1cccs1", "relative_enthalpy_kcal_per_mol": 0.0}
{"isomer": "OB(O)/C=C\\[C@@H]1C[C@H]1c1cccs1", "relative_enthalpy_kcal_per_mol": 1.2}
{"isomer": "OB(O)/C=C\\[C@@H]1C[C@@H]1c1cccs1", "relative_enthalpy_kcal_per_mol": 1.3}
{"isomer": "OB(O)/C=C/[C@@H]1C[C@H]1c1cccs1", "relative_enthalpy_kcal_per_mol": 1.6}